## Vibrations of O=C(O)C/C=N\OC(=O)CC(=O)O, C6H7NO6, computed (gas phase, harmonic)

Frequencies (harmonic, cm-1): 8, 38, 66, 93, 118, 130, 147, 186, 219, 293, 361, 399, 420, 479, 512, 552, 574, 584, 645, 657, 669, 758, 776, 851, 891, 912, 934, 951, 973, 995, 1041, 1153, 1189, 1191, 1253, 1268, 1317, 1335, 1342, 1406, 1420, 1454, 1462, 1692, 1808, 1814, 1860, 3075, 3090, 3129, 3148, 3189, 3721, 3768
Zero-point energy: 372.7 kJ/mol
Entropy at 298.15 K (vibrations below 60 cm^-1 counted as 60): 471.0 J/(mol K)
Rotational constants (GHz): 1.093, 0.756, 0.532